Conformers (computed, isolated molecules, atoms numbered as in the SMILES, hydrogens last, ±0.4 kJ/mol)

C[C@@H]1[C@@H](NC(=O)CCCO)CC[C@H]1NS(=O)(=O)c1nnn[nH]1:

conformer,shape,ΔE (kJ/mol)
1,C2-C3-N4-C5 49°; C3-N4-C5-O6 10°; N4-C5-C7-C8 108°; C5-C7-C8-C9 81°; C7-C8-C9-O10 -68°; hydrogen bond O10-H···O6 1.81 Å; hydrogen bond N14-H···O6 2.05 Å; hydrogen bond N22-H···O10 1.77 Å,0.00
2,C2-C3-N4-C5 -75°; C3-N4-C5-O6 -1°; N4-C5-C7-C8 -126°; C5-C7-C8-C9 52°; C7-C8-C9-O10 45°; hydrogen bond N4-H···N19 2.25 Å; hydrogen bond N14-H···O10 1.95 Å,2.73
3,C2-C3-N4-C5 58°; C3-N4-C5-O6 3°; N4-C5-C7-C8 137°; C5-C7-C8-C9 179°; C7-C8-C9-O10 -60°; hydrogen bond N14-H···O6 1.87 Å,15.19
4,C2-C3-N4-C5 63°; C3-N4-C5-O6 4°; N4-C5-C7-C8 124°; C5-C7-C8-C9 -62°; C7-C8-C9-O10 -175°; hydrogen bond N22-H···O6 1.71 Å,33.16
5,C2-C3-N4-C5 -149°; C3-N4-C5-O6 0°; N4-C5-C7-C8 -158°; C5-C7-C8-C9 75°; C7-C8-C9-O10 -51°; hydrogen bond O10-H···O6 2.15 Å,35.41

C[C@@H]1[C@@H](NC(=O)c2cccc3ccccc23)CCC[C@H]1P(C)C:

conformer,shape,ΔE (kJ/mol)
1,C2-C3-N4-C5 -103°; C3-N4-C5-O6 1°; N4-C5-C7-C8 46°; C19-C20-P21-C22 -44°; C1 on C2 equatorial; N4 on C3 equatorial; P21 on C20 equatorial,0.00
2,C2-C3-N4-C5 -113°; C3-N4-C5-O6 1°; N4-C5-C7-C8 -48°; C19-C20-P21-C22 -44°; C1 on C2 equatorial; N4 on C3 equatorial; P21 on C20 equatorial,0.52
3,C2-C3-N4-C5 -149°; C3-N4-C5-O6 6°; N4-C5-C7-C8 -45°; C19-C20-P21-C22 -42°; C1 on C2 equatorial; N4 on C3 equatorial; P21 on C20 equatorial,1.50
4,C2-C3-N4-C5 -158°; C3-N4-C5-O6 9°; N4-C5-C7-C8 134°; C19-C20-P21-C22 -41°; C1 on C2 equatorial; N4 on C3 equatorial; P21 on C20 equatorial,5.49
5,C2-C3-N4-C5 60°; C3-N4-C5-O6 2°; N4-C5-C7-C8 48°; C19-C20-P21-C22 57°; C1 on C2 equatorial; N4 on C3 equatorial; P21 on C20 equatorial,6.35

C[C@H]1[C@@H](NC(=O)c2cccc3ccccc23)CCC[C@@H]1P(C)C:

conformer,shape,ΔE (kJ/mol)
1,C2-C3-N4-C5 -155°; C3-N4-C5-O6 0°; N4-C5-C7-C8 -46°; C19-C20-P21-C22 44°; C1 on C2 equatorial; N4 on C3 axial; P21 on C20 equatorial,0.00
2,C2-C3-N4-C5 -147°; C3-N4-C5-O6 -1°; N4-C5-C7-C8 46°; C19-C20-P21-C22 41°; C1 on C2 equatorial; N4 on C3 axial; P21 on C20 equatorial,0.64
3,C2-C3-N4-C5 -148°; C3-N4-C5-O6 7°; N4-C5-C7-C8 -126°; C19-C20-P21-C22 167°; C1 on C2 axial; N4 on C3 equatorial; P21 on C20 axial,6.18
4,C2-C3-N4-C5 -77°; C3-N4-C5-O6 -2°; N4-C5-C7-C8 -134°; C19-C20-P21-C22 -101°; C1 on C2 axial; N4 on C3 equatorial; P21 on C20 axial,8.92
5,C2-C3-N4-C5 -140°; C3-N4-C5-O6 5°; N4-C5-C7-C8 -45°; C19-C20-P21-C22 -101°; C1 on C2 axial; N4 on C3 equatorial; P21 on C20 axial,11.03

C[C@@H]1[C@@H](NC(=O)c2nn[nH]n2)CNC[C@@H]1C(=O)C1CCCCC1:

conformer,shape,ΔE (kJ/mol)
1,C2-C3-N4-C5 59°; C3-N4-C5-O6 -1°; N4-C5-C7-N8 1°; C14-C15-C16-O17 -61°; C15-C16-C18-C19 -70°; C1 on C2 equatorial; N4 on C3 equatorial; C16 on C15 axial; C16 on C18 equatorial,0.00
2,C2-C3-N4-C5 -100°; C3-N4-C5-O6 2°; N4-C5-C7-N8 -179°; C14-C15-C16-O17 -47°; C15-C16-C18-C19 -79°; C1 on C2 equatorial; N4 on C3 equatorial; C16 on C15 axial; C16 on C18 equatorial; hydrogen bond N13-H···O17 2.29 Å,5.06
3,C2-C3-N4-C5 -108°; C3-N4-C5-O6 -1°; N4-C5-C7-N8 -2°; C14-C15-C16-O17 122°; C15-C16-C18-C19 -134°; C1 on C2 equatorial; N4 on C3 equatorial; C16 on C15 axial; C16 on C18 equatorial,15.47
4,C2-C3-N4-C5 69°; C3-N4-C5-O6 2°; N4-C5-C7-N8 2°; C14-C15-C16-O17 -92°; C15-C16-C18-C19 77°; hydrogen bond N13-H···O6 2.17 Å,18.26
5,C2-C3-N4-C5 -148°; C3-N4-C5-O6 1°; N4-C5-C7-N8 -1°; C14-C15-C16-O17 79°; C15-C16-C18-C19 -128°; C1 on C2 equatorial; N4 on C3 equatorial; C16 on C15 axial; C16 on C18 equatorial,21.69

C[C@@H]1[C@H](NC(=O)c2nn[nH]n2)CNC[C@H]1C(=O)C1CCCCC1:

conformer,shape,ΔE (kJ/mol)
1,C2-C3-N4-C5 117°; C3-N4-C5-O6 2°; N4-C5-C7-N8 3°; C14-C15-C16-O17 66°; C15-C16-C18-C19 61°; C1 on C2 equatorial; N4 on C3 axial; C16 on C15 equatorial; C16 on C18 axial,0.00
2,C2-C3-N4-C5 156°; C3-N4-C5-O6 0°; N4-C5-C7-N8 178°; C14-C15-C16-O17 68°; C15-C16-C18-C19 61°; C1 on C2 equatorial; N4 on C3 axial; C16 on C15 equatorial; C16 on C18 axial,7.57
3,C2-C3-N4-C5 100°; C3-N4-C5-O6 -3°; N4-C5-C7-N8 1°; C14-C15-C16-O17 58°; C15-C16-C18-C19 -169°,10.77
4,C2-C3-N4-C5 109°; C3-N4-C5-O6 5°; N4-C5-C7-N8 -177°; C14-C15-C16-O17 -146°; C15-C16-C18-C19 -165°; C1 on C2 equatorial; N4 on C3 axial; C16 on C15 equatorial; C16 on C18 equatorial,19.03
5,C2-C3-N4-C5 160°; C3-N4-C5-O6 2°; N4-C5-C7-N8 1°; C14-C15-C16-O17 84°; C15-C16-C18-C19 -74°,19.76

C[C@H]1[C@@H](C(=O)C2CCCCC2)CNC[C@H]1NC(=O)c1nn[nH]n1:

conformer,shape,ΔE (kJ/mol)
1,C2-C3-C4-O5 18°; C3-C4-C6-C7 -129°; C14-C15-N16-C17 -80°; C15-N16-C17-O18 -2°; N16-C17-C19-N20 179°; C1 on C2 equatorial; C4 on C3 axial; N16 on C15 axial; C4 on C6 equatorial; hydrogen bond N16-H···O5 1.90 Å,0.00
2,C2-C3-C4-O5 111°; C3-C4-C6-C7 -105°; C14-C15-N16-C17 -139°; C15-N16-C17-O18 -2°; N16-C17-C19-N20 -4°; C1 on C2 equatorial; C4 on C3 axial; N16 on C15 axial; C4 on C6 equatorial,4.48
3,C2-C3-C4-O5 22°; C3-C4-C6-C7 95°; C14-C15-N16-C17 -78°; C15-N16-C17-O18 -2°; N16-C17-C19-N20 6°; hydrogen bond N16-H···O5 1.90 Å,19.87
4,C2-C3-C4-O5 77°; C3-C4-C6-C7 -77°; C14-C15-N16-C17 -123°; C15-N16-C17-O18 4°; N16-C17-C19-N20 168°; hydrogen bond N16-H···O5 2.03 Å,23.77
5,C2-C3-C4-O5 122°; C3-C4-C6-C7 163°; C14-C15-N16-C17 -160°; C15-N16-C17-O18 5°; N16-C17-C19-N20 3°,27.76